Isomers (computed, gas phase, 298.15 K)

C12H9NO (±3 kJ/mol):

| isomer | ΔH relative to the lowest isomer listed (kJ/mol) |
| --- | --- |
| O=Cc1ccncc1-c1ccccc1 | 0 |
| C#C/C=C(\O)Cc1ccc(C#N)cc1 | 171 |
| C(#Cc1ccncc1)Cc1ccco1 | 205 |
| C#C/C(=C\C=C)C(=O)c1ccncc1 | 251 |
| C#CCc1cc(-c2ccccc2)no1 | 257 |

C7H12O3S (±0.9 kJ/mol):

| isomer | ΔH relative to the lowest isomer listed (kJ/mol) |
| --- | --- |
| CS[C@H]1CO[C@H](OC(C)=O)C1 | 0 |
| CS[C@H]1CO[C@@H](OC(C)=O)C1 | 1 |

C11H15N5O5S (±1.3 kJ/mol):

| isomer | ΔH relative to the lowest isomer listed (kJ/mol) |
| --- | --- |
| COC(=O)[C@H]1OCCCC[C@@H]1NC(=O)NC(=O)c1nnsn1 | 0 |
| COC(=O)[C@H]1OCCCC[C@H]1NC(=O)NC(=O)c1nnsn1 | 2 |

C19H33NS (±1.3 kJ/mol):

| isomer | ΔH relative to the lowest isomer listed (kJ/mol) |
| --- | --- |
| CCS[C@H]1CCCC[C@H](/C=C/[C@H]2CC[C@H]3CCN[C@@H]32)CC1 | 0 |
| CCS[C@H]1CCCC[C@H](/C=C/[C@@H]2CC[C@H]3CCN[C@@H]32)CC1 | 9 |
| CCS[C@H]1CCCC[C@H](/C=C/[C@H]2CC[C@@H]3CCN[C@H]32)CC1 | 10 |
| CCS[C@H]1CCCC[C@H](/C=C\[C@H]2CC[C@@H]3CCN[C@H]32)CC1 | 14 |

C11H21N7O3S (±1.3 kJ/mol):

| isomer | ΔH relative to the lowest isomer listed (kJ/mol) |
| --- | --- |
| O=S(=O)(CCOc1nn[nH]n1)N[C@H]1CN[C@H]2CCNC[C@@H]2C1 | 0 |
| O=S(=O)(CCOc1nn[nH]n1)N[C@H]1CN[C@@H]2CCNC[C@H]2C1 | 7 |
| O=S(=O)(CCOc1nn[nH]n1)N[C@H]1CN[C@@H]2CCNC[C@@H]2C1 | 12 |
| O=S(=O)(CCOc1nn[nH]n1)N[C@H]1CN[C@H]2CCNC[C@H]2C1 | 29 |

C13H23NOS2 (±3 kJ/mol):

| isomer | ΔH relative to the lowest isomer listed (kJ/mol) |
| --- | --- |
| C1CC[C@H]2CCNC[C@@]2(S[C@@H]2OCCS2)CC1 | 0 |
| CS[C@]1(C)CO[C@H]2CCN(C)[C@@H]3CSCC[C@@]321 | 12 |
| CC[C@H]1CS[C@]2(NO)[C@H]1[C@H]2C[C@@H]1CC[C@H](S)C1 | 155 |
| C#CC[C@](C)(C[C@H](N)CCO)C1(SC)CSC1 | 206 |